# Tautomeric equilibria, computed (isolated molecules, 298.15 K, ±0.02 eV)

| tautomer A | tautomer B | ΔH (A to B) (eV) | ΔG (A to B) (eV) | B at equilibrium (%) |
| --- | --- | --- | --- | --- |
| CN(C)COC(O)=NCCl | CN(C)COC(=O)NCCl | -0.801 | -0.818 | >99 |
| CN(C)COC(O)=NCN | CN(C)COC(=O)NCN | -0.737 | -0.780 | >99 |
| CN(C)COC(O)=NCO | CN(C)COC(=O)NCO | -0.848 | -0.875 | >99 |
| CN(C)COC(O)=NCS | CN(C)COC(=O)NCS | -0.815 | -0.836 | >99 |
| CN=C(O)OCBr | CNC(=O)OCBr | -0.822 | -0.837 | >99 |
| CNC(=O)OC=C(O)OC | CNC(=O)OCC(=O)OC | -1.199 | -1.193 | >99 |
| CN=C(O)OC=C(O)OC | CNC(=O)OCC(=O)OC | -1.903 | -1.927 | >99 |
| CN=C(O)OCC(=O)OC | CNC(=O)OCC(=O)OC | -0.840 | -0.847 | >99 |
| CN=C(O)OCC(C)(C)C | CNC(=O)OCC(C)(C)C | -0.827 | -0.833 | >99 |
| CN=C(O)OCC(F)(F)F | CNC(=O)OCC(F)(F)F | -0.838 | -0.850 | >99 |